Bond strengths, computed (gas phase, 298.15 K, machine-learned potential, ±2 kJ/mol)

**CCc1occc1N=Cc1ccccc1**

bond: radicals formed, bond dissociation enthalpy (kJ/mol)
C-H: CCc1oc[c]c1N=Cc1ccccc1 + hydrogen atom ([H]), 499
C-H: CCc1o[c]cc1N=Cc1ccccc1 + hydrogen atom ([H]), 498
C-C: ethyl radical ([CH2]C) + [c]1occc1N=Cc1ccccc1, 476
C-H: CCc1occc1N=Cc1[c]cccc1 + hydrogen atom ([H]), 473
C-H: CCc1occc1N=Cc1cc[c]cc1 + hydrogen atom ([H]), 472
C-H: CCc1occc1N=Cc1c[c]ccc1 + hydrogen atom ([H]), 472
C-C: [CH]=Nc1ccoc1CC + phenyl radical ([c]1ccccc1), 450
C-H: [CH2]Cc1occc1N=Cc1ccccc1 + hydrogen atom ([H]), 429
C-N: CCc1[c]cco1 + [N]=Cc1ccccc1, 418
C-H: CCc1occc1N=[C]c1ccccc1 + hydrogen atom ([H]), 414
C-H: C[CH]c1occc1N=Cc1ccccc1 + hydrogen atom ([H]), 341
C-C: methyl radical ([CH3]) + [CH2]c1occc1N=Cc1ccccc1, 301

**COCC#CCCC(C)=O**

C-C: [C]#CCOC + [CH2]CC(C)=O, 521
C-C: [CH2]OC + [C]#CCCC(C)=O, 498
C-H: [CH2]OCC#CCCC(C)=O + hydrogen atom ([H]), 404
C-H: [CH2]C(=O)CCC#CCOC + hydrogen atom ([H]), 403
C-H: COCC#CC[CH]C(C)=O + hydrogen atom ([H]), 389
C-H: COCC#C[CH]CC(C)=O + hydrogen atom ([H]), 373
C-C: COCC#CCC[C]=O + methyl radical ([CH3]), 355
C-C: [CH2]CC#CCOC + acetyl radical (C[C]=O), 354
C-O: methyl radical ([CH3]) + CC(=O)CCC#CC[O], 353
C-H: CO[CH]C#CCCC(C)=O + hydrogen atom ([H]), 351
C-C: [CH2]C#CCOC + [CH2]C(C)=O, 306
C-O: methoxy radical (C[O]) + [CH2]C#CCCC(C)=O, 301